Calculated conformers of C#CCC(=O)/C=C\[C@@H](N)O (gas phase, atoms numbered as in the SMILES, hydrogens last, ±0.4 kJ/mol):

conformer: shape | relative energy (kJ/mol)
- 1: C2-C3-C4-O5 -137°; C3-C4-C6-C7 -166°; C6-C7-C8-N9 164°; C7-C8-N9-H17 67°; C7-C8-O10-H19 72°; hydrogen bond O10-H···O5 2.02 Å | 0.0
- 2: C2-C3-C4-O5 125°; C3-C4-C6-C7 -161°; C6-C7-C8-N9 165°; C7-C8-N9-H17 66°; C7-C8-O10-H19 72°; hydrogen bond O10-H···O5 2.04 Å | 0.1
- 3: C2-C3-C4-O5 -4°; C3-C4-C6-C7 -163°; C6-C7-C8-N9 165°; C7-C8-N9-H17 67°; C7-C8-O10-H19 72°; hydrogen bond O10-H···O5 2.03 Å | 3.2
- 4: C2-C3-C4-O5 128°; C3-C4-C6-C7 -176°; C6-C7-C8-N9 -83°; C7-C8-N9-H17 66°; C7-C8-O10-H19 -63°; hydrogen bond O10-H···O5 1.85 Å | 4.0
- 5: C2-C3-C4-O5 135°; C3-C4-C6-C7 165°; C6-C7-C8-N9 82°; C7-C8-N9-H17 44°; C7-C8-O10-H19 -168° | 4.2